## Bonds broken and formed (calculated, isolated molecules, 298.15 K, bond dissociation enthalpies in kcal/mol, ±0.6 kcal/mol)

CC(=O)Nc1nc(C(=O)O)c[nH]1 + hydrogen bromide (Br) -> O=C(O)c1c[nH]c(Br)n1 + acetamide (CC(N)=O): ΔH 13.2 kcal/mol
  broken: C-N in CC(=O)Nc1nc(C(=O)O)c[nH]1 121.7, Br-H in hydrogen bromide (Br) 87.2
  formed: C-Br in O=C(O)c1c[nH]c(Br)n1 84.1, N-H in acetamide (CC(N)=O) 111.6

CC(=O)Nc1nc(C=O)c[nH]1 + chlorine (ClCl) -> hydrogen chloride (Cl) + CC(=O)Nc1nc(C=O)c(Cl)[nH]1: ΔH -24.3 kcal/mol
  broken: H-C in CC(=O)Nc1nc(C=O)c[nH]1 122.1, Cl-Cl in chlorine (ClCl) 57.8
  formed: H-Cl in hydrogen chloride (Cl) 103.0, C-Cl in CC(=O)Nc1nc(C=O)c(Cl)[nH]1 101.2

CC(=O)Nc1nc(F)c[nH]1 + hydrogen bromide (Br) -> bromomethane (CBr) + O=CNc1nc(F)c[nH]1: ΔH 11.9 kcal/mol
  broken: C-C in CC(=O)Nc1nc(F)c[nH]1 91.7, Br-H in hydrogen bromide (Br) 87.2
  formed: C-Br in bromomethane (CBr) 70.2, C-H in O=CNc1nc(F)c[nH]1 96.8

CC(=O)Nc1nc([N+](=O)[O-])c[nH]1 + hydrogen ([H][H]) -> O=[NH+][O-] + CC(=O)Nc1ncc[nH]1: ΔH -7.4 kcal/mol
  broken: N-C in CC(=O)Nc1nc([N+](=O)[O-])c[nH]1 77.0, H-H in hydrogen ([H][H]) 104.1
  formed: N-H in O=[NH+][O-] 70.4, C-H in CC(=O)Nc1ncc[nH]1 118.1

CC(=O)Oc1c[nH]c(-c2ccccc2)n1 + hydrogen peroxide (OO) -> peracetic acid (CC(=O)OO) + Oc1c[nH]c(-c2ccccc2)n1: ΔH -7.3 kcal/mol
  broken: O-C in CC(=O)Oc1c[nH]c(-c2ccccc2)n1 105.7, O-O in hydrogen peroxide (OO) 50.1
  formed: O-O in peracetic acid (CC(=O)OO) 45.8, C-O in Oc1c[nH]c(-c2ccccc2)n1 117.3